# Isomers (computed, isolated molecules, 298.15 K)

## C6H11NOS (±0.19 kcal/mol)

{"isomer": "C[S@@](=O)[C@@H]1N[C@H]1C1CC1", "enthalpy_above_the_lowest_of_these_kcal_per_mol": 0.0}
{"isomer": "C[S@@](=O)[C@@H]1N[C@@H]1C1CC1", "enthalpy_above_the_lowest_of_these_kcal_per_mol": 3.3}
{"isomer": "C[S@@](=O)[C@H]1N[C@H]1C1CC1", "enthalpy_above_the_lowest_of_these_kcal_per_mol": 4.2}
{"isomer": "C[S@@](=O)[C@H]1N[C@@H]1C1CC1", "enthalpy_above_the_lowest_of_these_kcal_per_mol": 1.1}

## C7H8BClF3N3O4S (±0.3 kcal/mol)

{"isomer": "OB(O[C@@H](O)c1csnn1)[C@@]1(C(F)(F)F)OCN[C@@H]1Cl", "enthalpy_above_the_lowest_of_these_kcal_per_mol": 7.1}
{"isomer": "OB(O[C@@H](O)c1csnn1)[C@@]1(C(F)(F)F)OCN[C@H]1Cl", "enthalpy_above_the_lowest_of_these_kcal_per_mol": 0.0}
{"isomer": "OB(O[C@@H](O)c1csnn1)[C@]1(C(F)(F)F)OCN[C@@H]1Cl", "enthalpy_above_the_lowest_of_these_kcal_per_mol": 0.0}
{"isomer": "OB(O[C@@H](O)c1csnn1)[C@]1(C(F)(F)F)OCN[C@H]1Cl", "enthalpy_above_the_lowest_of_these_kcal_per_mol": 5.7}

## C13H22N4O3S (±0.3 kcal/mol)

{"isomer": "CC[C@@]1(N)[C@@H](SC)CC[C@@H]2OCN(COc3ncon3)[C@@H]21", "enthalpy_above_the_lowest_of_these_kcal_per_mol": 0.1}
{"isomer": "CC[C@@]1(N)[C@@H](SC)CC[C@@H]2OCN(COc3ncon3)[C@H]21", "enthalpy_above_the_lowest_of_these_kcal_per_mol": 0.0}
{"isomer": "CC[C@@]1(N)[C@H](SC)CC[C@@H]2OCN(COc3ncon3)[C@H]21", "enthalpy_above_the_lowest_of_these_kcal_per_mol": 3.5}
{"isomer": "CC[C@@]1(N)[C@@H](SC)CC[C@H]2OCN(COc3ncon3)[C@@H]21", "enthalpy_above_the_lowest_of_these_kcal_per_mol": 3.5}

## C9H11ClO (±0.2 kcal/mol)

{"isomer": "C=C(C#CC)CO/C=C/CCl", "enthalpy_above_the_lowest_of_these_kcal_per_mol": 0.0}
{"isomer": "C=C(C#CC)CO/C=C\\CCl", "enthalpy_above_the_lowest_of_these_kcal_per_mol": 0.2}

## C9H13NO (±0.2 kcal/mol)

{"isomer": "C=CCC(=C)/C=C/NC(C)=O", "enthalpy_above_the_lowest_of_these_kcal_per_mol": 0.0}
{"isomer": "C=CCC(=C)/C=C\\NC(C)=O", "enthalpy_above_the_lowest_of_these_kcal_per_mol": 0.8}

## C14H25N3 (±0.3 kcal/mol)

{"isomer": "C[C@@H](c1cnccn1)C(C)(C)[C@H](N)C(C)(C)C", "enthalpy_above_the_lowest_of_these_kcal_per_mol": 0.0}
{"isomer": "C[C@@H](c1cnccn1)C(C)(C)[C@@H](N)C(C)(C)C", "enthalpy_above_the_lowest_of_these_kcal_per_mol": 0.7}

## C13H19N3O3 (±0.8 kcal/mol)

{"isomer": "NC[C@@H]1NC[C@H](O)[C@@H]1/C=C/c1ccc(O)cc1NO", "enthalpy_above_the_lowest_of_these_kcal_per_mol": 66.6}
{"isomer": "C[C@@H]1CC[C@@H](N)[C@]2(C=O)C[C@@H](/C=N\\O)[C@]2(O)[C@H]1C#N", "enthalpy_above_the_lowest_of_these_kcal_per_mol": 73.2}
{"isomer": "CC(=O)Nc1cc[nH]c1CO[C@@H]1CCCN1C(C)=O", "enthalpy_above_the_lowest_of_these_kcal_per_mol": 0.0}
{"isomer": "CCOc1nn[nH]c1C(=O)/C=C/[C@@H]1CCCCCO1", "enthalpy_above_the_lowest_of_these_kcal_per_mol": 63.0}
{"isomer": "C#CO[C@@H](CC1CC1)[C@@H](c1cn[nH]n1)[C@@H](CO)OC", "enthalpy_above_the_lowest_of_these_kcal_per_mol": 125.3}
{"isomer": "COc1cnncc1OC[C@@H]1CC[C@H]1CC/C=N/O", "enthalpy_above_the_lowest_of_these_kcal_per_mol": 114.0}
{"isomer": "O=C(O)Nc1occc1N[C@@H]1C[C@@H]2CCCC[C@H]2N1", "enthalpy_above_the_lowest_of_these_kcal_per_mol": 9.3}
{"isomer": "CN(C)c1ccc(OC2CCNCC2)nc1C(=O)O", "enthalpy_above_the_lowest_of_these_kcal_per_mol": 17.9}
{"isomer": "CC(C)(CNO)[C@@H]1CCNc2cncc(C(=O)O)c21", "enthalpy_above_the_lowest_of_these_kcal_per_mol": 39.0}
{"isomer": "Cc1cnc(NC(=O)[C@@]23CNCC[C@@H]2CCCO3)o1", "enthalpy_above_the_lowest_of_these_kcal_per_mol": 14.3}
{"isomer": "O=[N+]([O-])[C@@H]1C[C@@H]2CN[C@@H]2CC[C@H]1[C@H](O)c1ccc[nH]1", "enthalpy_above_the_lowest_of_these_kcal_per_mol": 95.8}
{"isomer": "CO[C@@H]1C[C@@H](C)[C@H]2O[C@]21NCc1cc(CO)cnn1", "enthalpy_above_the_lowest_of_these_kcal_per_mol": 77.3}

## C19H20N2O2S (±1 kcal/mol)

{"isomer": "CCO[C@@H]1CC[C@H](O[C@@H]2S[C@H]2C#Cc2ccccc2)c2cn[nH]c21", "enthalpy_above_the_lowest_of_these_kcal_per_mol": 71.2}
{"isomer": "C=Cc1cc(C(C)=O)c(NC(=O)c2ccccc2)c(SC)c1NC", "enthalpy_above_the_lowest_of_these_kcal_per_mol": 0.0}
{"isomer": "CSc1c(N)cc2ccccc2c1C(=O)COCc1c[nH]cc1C", "enthalpy_above_the_lowest_of_these_kcal_per_mol": 5.3}
{"isomer": "O=C(c1ccccc1)[C@@H]1C[C@@H]2C[C@@H](/N=N/c3ccsc3)CC[C@@H]2O1", "enthalpy_above_the_lowest_of_these_kcal_per_mol": 33.3}